# Enthalpies of isomers (computed, isolated molecules, 298.15 K)

## C11H15NO5S2 (±0.3 kcal/mol)

isomer	enthalpy above the lowest of these (kcal/mol)
CS(=O)(=O)[C@H]1CSCC[C@@H](OC(=O)c2cocn2)C1	0.0
CS(=O)(=O)[C@H]1CSCC[C@H](OC(=O)c2cocn2)C1	0.5

## C14H17NS3 (±0.3 kcal/mol)

isomer	enthalpy above the lowest of these (kcal/mol)
Cc1cccc(/N=C/[C@H]2S[C@H]3SCCC[C@@H]3S2)c1	0.0
Cc1cccc(/N=C/[C@H]2S[C@@H]3SCCC[C@@H]3S2)c1	0.4
Cc1cccc(/N=C/[C@H]2S[C@@H]3SCCC[C@H]3S2)c1	0.5
Cc1cccc(/N=C/[C@H]2S[C@H]3SCCC[C@H]3S2)c1	4.6

## C11H18ClNO2S (±0.3 kcal/mol)

isomer	enthalpy above the lowest of these (kcal/mol)
C=C[C@]1([C@H](O)[C@H]2CC[C@@H](Cl)OC2)CNCS1	0.0
C=C[C@]1([C@@H](O)[C@H]2CC[C@H](Cl)OC2)CNCS1	2.5
C=C[C@]1([C@H](O)[C@H]2CC[C@H](Cl)OC2)CNCS1	4.7
C=C[C@]1([C@H](O)[C@@H]2CC[C@@H](Cl)OC2)CNCS1	5.4

## C6H9ClS2 (±0.4 kcal/mol)

isomer	enthalpy above the lowest of these (kcal/mol)
CC#CCSSCCCl	0.0
C#CCCSSCCCl	2.8

## C11H9NO2 (±0.6 kcal/mol)

isomer	enthalpy above the lowest of these (kcal/mol)
Nc1ccc2cccc(C(=O)O)c2c1	0.0
C=Cc1cccc2cc(C(=O)O)[nH]c12	14.4
COC(=O)c1ccnc2ccccc12	18.7
O=C(Oc1ccccc1)c1cc[nH]c1	23.7
N#Cc1ccc([C@H](C=O)/C=C\O)cc1	49.5
N#C[C@H](C=O)/C=C\Oc1ccccc1	63.8

## C5H8ClNO2 (±0.19 kcal/mol)

isomer	enthalpy above the lowest of these (kcal/mol)
O=C1N[C@H](CO)[C@H]1CCl	0.0
O=C1N[C@H](CO)[C@@H]1CCl	0.9

## C8H18OSi2 (±0.2 kcal/mol)

isomer	enthalpy above the lowest of these (kcal/mol)
C=CO[C@H]([SiH3])/C=C/[Si](C)(C)C	0.0
C=CO[C@H]([SiH3])/C=C\[Si](C)(C)C	2.1

## C8H11BrO3 (±0.2 kcal/mol)

isomer	enthalpy above the lowest of these (kcal/mol)
C=C[C@H](CC(=O)O)OC/C=C\Br	0.0
C=C[C@H](CC(=O)O)OC/C=C/Br	0.7